Relaxed molecules, calculated positions (Å). Atoms in the order of the SMILES, hydrogens last

13
C3H7ClOS
O -0.891 1.794 -0.319
C -0.771 0.551 -0.999
C 0.443 -0.153 -0.433
C 0.350 -0.391 1.064
S 1.876 -1.019 1.775
Cl -1.047 -1.464 1.430
H -1.721 2.201 -0.569
H -1.664 -0.060 -0.853
H -0.626 0.707 -2.070
H 0.586 -1.106 -0.945
H 1.326 0.463 -0.608
H 0.146 0.541 1.581
H 1.992 -2.064 0.947

Bonds of each atom but hydrogen, with their lengths:
O1: C2 1.422, H7 0.958
C2: O1 1.422, C3 1.513, H8 1.092, H9 1.092
C3: C2 1.513, C4 1.519, H10 1.091, H11 1.091
C4: C3 1.519, S5 1.797, Cl6 1.799, H12 1.085
S5: C4 1.797, H13 1.338
Cl6: C4 1.799

SMILES: OCC[C@H](S)Cl

15
C4H7NO2S
C -2.572 0.672 0.285
O -1.421 -0.126 0.585
C -0.505 -0.272 -0.360
S -0.585 0.375 -1.861
C 0.636 -1.111 0.147
C 1.862 -0.283 0.539
N 2.454 0.380 -0.484
O 2.284 -0.282 1.676
H -3.183 0.631 1.178
H -3.098 0.257 -0.572
H -2.269 1.691 0.060
H 0.925 -1.808 -0.636
H 0.327 -1.650 1.037
H 3.189 1.023 -0.249
H 1.955 0.503 -1.349

Bonds of each atom but hydrogen, with their lengths:
C1: O2 1.432, H9 1.083, H10 1.088, H11 1.087
O2: C1 1.432, C3 1.324
C3: O2 1.324, S4 1.636, C5 1.504
S4: C3 1.636
C5: C3 1.504, C6 1.530, H12 1.087, H13 1.085
C6: C5 1.530, N7 1.355, O8 1.213
N7: C6 1.355, H14 1.004, H15 1.006
O8: C6 1.213

Double bonds: C3=S4, C6=O8

SMILES: COC(=S)CC(N)=O

26
C11H12O2S
C 1.227 -0.510 1.704
C 0.199 -1.241 2.143
S 0.393 -2.959 2.486
C -1.132 -0.627 2.470
O -2.226 -1.351 1.899
C -2.317 -1.418 0.545
C -1.848 -0.602 -0.401
O -1.208 0.587 -0.154
C -0.161 0.909 -0.981
C 0.186 2.256 -1.028
C 1.262 2.656 -1.808
C 1.987 1.720 -2.542
C 1.631 0.380 -2.481
C 0.560 -0.039 -1.697
H 2.196 -0.946 1.509
H 1.105 0.550 1.538
H -0.913 -3.248 2.434
H -1.145 0.412 2.147
H -1.313 -0.685 3.541
H -2.909 -2.263 0.228
H -2.036 -0.839 -1.439
H -0.394 2.967 -0.458
H 1.532 3.701 -1.847
H 2.823 2.035 -3.150
H 2.194 -0.356 -3.038
H 0.307 -1.087 -1.621

Bonds of each atom but hydrogen, with their lengths:
C1: C2 1.336, H15 1.080, H16 1.080
C2: C1 1.336, S3 1.763, C4 1.502
S3: C2 1.763, H17 1.339
C4: C2 1.502, O5 1.431, H18 1.088, H19 1.088
O5: C4 1.431, C6 1.359
C6: O5 1.359, C7 1.334, H20 1.079
C7: C6 1.334, O8 1.373, H21 1.081
O8: C7 1.373, C9 1.373
C9: O8 1.373, C10 1.392, C14 1.390
C10: C9 1.392, C11 1.388, H22 1.080
C11: C10 1.388, C12 1.393, H23 1.080
C12: C11 1.393, C13 1.388, H24 1.081
C13: C12 1.388, C14 1.392, H25 1.081
C14: C9 1.390, C13 1.392, H26 1.081

Double bonds: C1=C2, C6=C7
Aromatic bonds: C9:C10, C9:C14, C10:C11, C11:C12, C12:C13, C13:C14

SMILES: C=C(S)CO/C=C\Oc1ccccc1

23
C8H11NO3
C 2.366 0.005 2.835
C 2.329 0.378 1.424
C 2.303 0.693 0.259
C 2.194 1.034 -1.155
C 0.975 0.463 -1.872
O 0.690 0.826 -2.996
N 0.280 -0.483 -1.184
C -0.921 -1.044 -1.692
O -2.095 -0.365 -1.209
C -2.329 -0.535 0.105
C -3.557 0.201 0.540
O -1.613 -1.192 0.823
H 3.364 -0.322 3.120
H 1.670 -0.809 3.031
H 2.089 0.848 3.464
H 2.154 2.113 -1.295
H 3.068 0.680 -1.704
H 0.528 -0.665 -0.225
H -0.992 -2.089 -1.410
H -0.944 -0.910 -2.767
H -3.382 1.272 0.443
H -3.780 -0.044 1.571
H -4.393 -0.056 -0.105

Bonds of each atom but hydrogen, with their lengths:
C1: C2 1.460, H13 1.088, H14 1.089, H15 1.088
C2: C1 1.460, C3 1.207
C3: C2 1.207, C4 1.459
C4: C3 1.459, C5 1.525, H16 1.089, H17 1.091
C5: C4 1.525, O6 1.215, N7 1.361
O6: C5 1.215
N7: C5 1.361, C8 1.420, H18 1.007
C8: N7 1.420, O9 1.440, H19 1.085, H20 1.084
O9: C8 1.440, C10 1.345
C10: O9 1.345, C11 1.496, O12 1.208
C11: C10 1.496, H21 1.090, H22 1.083, H23 1.087
O12: C10 1.208

Double bonds: C5=O6, C10=O12
Triple bond: C2#C3

SMILES: CC#CCC(=O)NCOC(C)=O